## Conformers (computed, gas phase, atoms numbered as in the SMILES, hydrogens last, ±0.004 eV)

### NC[C@H]1CCC[C@@H](c2ccccc2)N1

conformer	shape	energy above the lowest (eV)
1	H15-N1-C2-C3 -76°; N1-C2-C3-C4 177°; C6-C7-C8-C9 76°; C2 on C3 equatorial; C8 on C7 equatorial	0.000
2	H15-N1-C2-C3 89°; N1-C2-C3-C4 -175°; C6-C7-C8-C9 74°; C2 on C3 equatorial; C8 on C7 equatorial	0.040
3	H15-N1-C2-C3 70°; N1-C2-C3-C4 -61°; C6-C7-C8-C9 74°; C2 on C3 equatorial; C8 on C7 equatorial	0.055
4	H15-N1-C2-C3 -170°; N1-C2-C3-C4 67°; C6-C7-C8-C9 74°; C2 on C3 equatorial; C8 on C7 equatorial	0.078
5	H15-N1-C2-C3 171°; N1-C2-C3-C4 171°; C6-C7-C8-C9 -128°; C2 on C3 equatorial; C8 on C7 equatorial	0.136

### O=C(O)[C@H]1CCC[C@H](Br)N1

conformer	shape	energy above the lowest (eV)
1	O1-C2-O3-H11 -1°; O1-C2-C4-C5 -136°; C2 on C4 equatorial; Br9 on C8 axial	0.000
2	O1-C2-O3-H11 -1°; O1-C2-C4-C5 -130°	0.244
3	O1-C2-O3-H11 -1°; O1-C2-C4-C5 -130°; C2 on C4 axial; Br9 on C8 equatorial	0.257
4	O1-C2-O3-H11 1°; O1-C2-C4-C5 23°; C2 on C4 axial; Br9 on C8 equatorial	0.289
5	O1-C2-O3-H11 -177°; O1-C2-C4-C5 27°; C2 on C4 axial; Br9 on C8 equatorial; hydrogen bond O3-H···N10 1.97 Å	0.289

### O=C(O)[C@H]1CCC[C@@H](Br)N1

conformer	shape	energy above the lowest (eV)
1	O1-C2-O3-H11 -1°; O1-C2-C4-C5 -144°; C2 on C4 equatorial; Br9 on C8 equatorial	0.000
2	O1-C2-O3-H11 -1°; O1-C2-C4-C5 17°; C2 on C4 equatorial; Br9 on C8 equatorial	0.010
3	O1-C2-O3-H11 -178°; O1-C2-C4-C5 29°; C2 on C4 equatorial; Br9 on C8 equatorial; hydrogen bond O3-H···N10 2.00 Å	0.034
4	O1-C2-O3-H11 1°; O1-C2-C4-C5 89°; C2 on C4 equatorial; Br9 on C8 equatorial	0.067
5	O1-C2-O3-H11 -177°; O1-C2-C4-C5 41°; hydrogen bond O3-H···N10 1.94 Å	0.137

### O=C(O)[C@H]1CCC[C@H](C2CC2)N1

conformer	shape	energy above the lowest (eV)
1	O1-C2-O3-H13 -1°; O1-C2-C4-C5 -138°; C7-C8-C9-C10 86°; C2 on C4 axial; C9 on C8 equatorial	0.000
2	O1-C2-O3-H13 1°; O1-C2-C4-C5 21°; C7-C8-C9-C10 86°; C2 on C4 axial; C9 on C8 equatorial	0.025
3	O1-C2-O3-H13 179°; O1-C2-C4-C5 83°; C7-C8-C9-C10 87°; C2 on C4 equatorial; C9 on C8 axial; hydrogen bond O3-H···N12 1.97 Å	0.085
4	O1-C2-O3-H13 -1°; O1-C2-C4-C5 -139°; C7-C8-C9-C10 -149°; C2 on C4 axial; C9 on C8 equatorial	0.086
5	O1-C2-O3-H13 0°; O1-C2-C4-C5 19°; C7-C8-C9-C10 -151°; C2 on C4 axial; C9 on C8 equatorial	0.106

### O=C(O)[C@H]1CCC[C@@H](C2CC2)N1

conformer	shape	energy above the lowest (eV)
1	O1-C2-O3-H13 179°; O1-C2-C4-C5 84°; C7-C8-C9-C10 -156°; C2 on C4 equatorial; C9 on C8 equatorial; hydrogen bond O3-H···N12 1.99 Å	0.000
2	O1-C2-O3-H13 -1°; O1-C2-C4-C5 -144°; C7-C8-C9-C10 -86°; C2 on C4 equatorial; C9 on C8 equatorial	0.011
3	O1-C2-O3-H13 -1°; O1-C2-C4-C5 14°; C7-C8-C9-C10 -86°; C2 on C4 equatorial; C9 on C8 equatorial	0.026
4	O1-C2-O3-H13 -178°; O1-C2-C4-C5 29°; C7-C8-C9-C10 -87°; C2 on C4 equatorial; C9 on C8 equatorial; hydrogen bond O3-H···N12 1.96 Å	0.058
5	O1-C2-O3-H13 1°; O1-C2-C4-C5 -92°; C7-C8-C9-C10 -86°; C2 on C4 equatorial; C9 on C8 equatorial	0.077

### O=C(O)[C@H]1CCC[C@H](CO)N1

conformer	shape	energy above the lowest (eV)
1	O1-C2-O3-H12 -1°; O1-C2-C4-C5 -138°; C7-C8-C9-O10 -177°; C8-C9-O10-H23 87°; C2 on C4 axial; C9 on C8 equatorial	0.000
2	O1-C2-O3-H12 179°; O1-C2-C4-C5 82°; C7-C8-C9-O10 -180°; C8-C9-O10-H23 176°; C2 on C4 equatorial; C9 on C8 axial; hydrogen bond O3-H···N11 1.96 Å	0.025
3	O1-C2-O3-H12 0°; O1-C2-C4-C5 22°; C7-C8-C9-O10 65°; C8-C9-O10-H23 -176°; C2 on C4 axial; C9 on C8 equatorial	0.047
4	O1-C2-O3-H12 0°; O1-C2-C4-C5 -141°; C7-C8-C9-O10 -179°; C8-C9-O10-H23 179°; C2 on C4 equatorial; C9 on C8 axial	0.085
5	O1-C2-O3-H12 -1°; O1-C2-C4-C5 14°; C7-C8-C9-O10 -179°; C8-C9-O10-H23 178°; C2 on C4 equatorial; C9 on C8 axial	0.087